Bond dissociation enthalpies, calculated (gas phase, 298.15 K, machine-learned potential, ±2 kJ/mol)

CP(C)C1CCCCC1 (dimethylphosphinocyclohexane):

bond: radicals formed, bond dissociation enthalpy (kJ/mol)
C-H: CP(C)C1[CH]CCCC1 + [H] (hydrogen atom), 414.7
C-H: CP(C)C1CC[CH]CC1 + [H] (hydrogen atom), 414.6
C-H: CP(C)C1C[CH]CCC1 + [H] (hydrogen atom), 414.0
C-H: [CH2]P(C)C1CCCCC1 + [H] (hydrogen atom), 406.7
C-H: CP(C)[C]1CCCCC1 + [H] (hydrogen atom), 394.2
C-P: [CH3] (methyl radical) + C[P]C1CCCCC1, 311.6
C-P: C[P]C + [CH]1CCCCC1, 298.4

CSC1CCC(C)CC1:

C-H: [CH2]C1CCC(SC)CC1 + [H] (hydrogen atom), 427.0
C-H: CSC1C[CH]C(C)CC1 + [H] (hydrogen atom), 415.3
C-H: CSC1[CH]CC(C)CC1 + [H] (hydrogen atom), 413.2
C-H: CSC1CC[C](C)CC1 + [H] (hydrogen atom), 407.5
C-H: [CH2]SC1CCC(C)CC1 + [H] (hydrogen atom), 392.5
C-H: CS[C]1CCC(C)CC1 + [H] (hydrogen atom), 387.4
C-C: CSC1CC[CH]CC1 + [CH3] (methyl radical), 374.5
C-S: [CH3] (methyl radical) + CC1CCC([S])CC1, 308.0
C-S: C[S] + CC1CC[CH]CC1, 304.5

CSC1CCC(F)CC1:

C-F: CSC1CC[CH]CC1 + [F] (fluorine atom), 482.5
C-H: CSC1C[CH]C(F)CC1 + [H] (hydrogen atom), 418.9
C-H: CSC1[CH]CC(F)CC1 + [H] (hydrogen atom), 417.3
C-H: CSC1CC[C](F)CC1 + [H] (hydrogen atom), 412.0
C-H: [CH2]SC1CCC(F)CC1 + [H] (hydrogen atom), 390.4
C-H: CS[C]1CCC(F)CC1 + [H] (hydrogen atom), 387.3
C-S: [CH3] (methyl radical) + FC1CCC([S])CC1, 307.6
C-S: C[S] + FC1CC[CH]CC1, 303.6

FCC1CCCCC1 (fluoromethylcyclohexane):

C-F: [F] (fluorine atom) + [CH2]C1CCCCC1, 472.7
C-H: FCC1[CH]CCCC1 + [H] (hydrogen atom), 416.7
C-H: F[CH]C1CCCCC1 + [H] (hydrogen atom), 416.3
C-H: FCC1C[CH]CCC1 + [H] (hydrogen atom), 414.4
C-H: FCC1CC[CH]CC1 + [H] (hydrogen atom), 413.6
C-H: FC[C]1CCCCC1 + [H] (hydrogen atom), 407.9
C-C: [CH2]F + [CH]1CCCCC1, 382.1